## Conformers, calculated (isolated molecules, atoms numbered as in the SMILES, hydrogens last, ±0.1 kcal/mol)

### C#C[C@@H]1[C@@H]2[C@H](/C=N\O)CCN[C@@]2(Cl)CC[C@H]1N[C@@H]1CC[C@H]2S[C@@H]12

conformer	shape	relative energy (kcal/mol)
1	C4-C5-C6-N7 158°; C6-N7-O8-H29 -177°; C15-C16-N17-C18 -174°; C16-N17-C18-C19 179°	0.00
2	C4-C5-C6-N7 158°; C6-N7-O8-H29 -177°; C15-C16-N17-C18 -73°; C16-N17-C18-C19 -64°	0.80
3	C4-C5-C6-N7 92°; C6-N7-O8-H29 -179°; C15-C16-N17-C18 -146°; C16-N17-C18-C19 -74°	2.07
4	C4-C5-C6-N7 102°; C6-N7-O8-H29 180°; C15-C16-N17-C18 -162°; C16-N17-C18-C19 -176°	2.12
5	C4-C5-C6-N7 91°; C6-N7-O8-H29 -179°; C15-C16-N17-C18 68°; C16-N17-C18-C19 -162°	2.49

### C#C[C@@H]1[C@H]2[C@@H](/C=N/O)CCN[C@]2(Cl)CC[C@@H]1N[C@@H]1CC[C@@H]2S[C@@H]21

conformer	shape	relative energy (kcal/mol)
1	C4-C5-C6-N7 -125°; C6-N7-O8-H29 -178°; C15-C16-N17-C18 67°; C16-N17-C18-C19 173°	0.00
2	C4-C5-C6-N7 138°; C6-N7-O8-H29 178°; C15-C16-N17-C18 67°; C16-N17-C18-C19 -104°; C2 on C3 equatorial; C5 on C4 equatorial; N11 on C12 equatorial; Cl13 on C12 axial; N17 on C16 axial; C3 on C4 equatorial; C6 on C5 axial; Cl13 on C12 axial; C14 on C12 equatorial	1.34
3	C4-C5-C6-N7 140°; C6-N7-O8-H29 178°; C15-C16-N17-C18 65°; C16-N17-C18-C19 178°	2.49
4	C4-C5-C6-N7 -111°; C6-N7-O8-H29 180°; C15-C16-N17-C18 172°; C16-N17-C18-C19 -59°	2.49
5	C4-C5-C6-N7 137°; C6-N7-O8-H29 178°; C15-C16-N17-C18 70°; C16-N17-C18-C19 177°	2.88

### C#C[C@@H]1[C@H]2[C@@H](/C=N/O)CCN[C@]2(Cl)CC[C@H]1N[C@@H]1CC[C@H]2S[C@@H]12

conformer	shape	relative energy (kcal/mol)
1	C4-C5-C6-N7 -112°; C6-N7-O8-H29 -179°; C15-C16-N17-C18 -72°; C16-N17-C18-C19 -67°; C2 on C3 equatorial; C5 on C4 equatorial; N11 on C12 equatorial; Cl13 on C12 axial; N17 on C16 equatorial; C3 on C4 equatorial; C6 on C5 axial; Cl13 on C12 axial; C14 on C12 equatorial	0.00
2	C4-C5-C6-N7 138°; C6-N7-O8-H29 179°; C15-C16-N17-C18 -67°; C16-N17-C18-C19 -151°; C2 on C3 equatorial; C5 on C4 equatorial; N11 on C12 equatorial; Cl13 on C12 axial; N17 on C16 equatorial; C3 on C4 equatorial; C6 on C5 axial; Cl13 on C12 axial; C14 on C12 equatorial	3.13
3	C4-C5-C6-N7 -91°; C6-N7-O8-H29 -178°; C15-C16-N17-C18 66°; C16-N17-C18-C19 -145°; C2 on C3 equatorial; C5 on C4 equatorial; N11 on C12 equatorial; Cl13 on C12 axial; N17 on C16 equatorial; C3 on C4 equatorial; C6 on C5 axial; Cl13 on C12 axial; C14 on C12 equatorial	3.29
4	C4-C5-C6-N7 138°; C6-N7-O8-H29 179°; C15-C16-N17-C18 -134°; C16-N17-C18-C19 -165°; C2 on C3 equatorial; C5 on C4 equatorial; N11 on C12 equatorial; Cl13 on C12 axial; N17 on C16 equatorial; C3 on C4 equatorial; C6 on C5 axial; Cl13 on C12 axial; C14 on C12 equatorial	5.38
5	C4-C5-C6-N7 -112°; C6-N7-O8-H29 -179°; C15-C16-N17-C18 -106°; C16-N17-C18-C19 63°; C2 on C3 equatorial; C5 on C4 equatorial; N11 on C12 equatorial; Cl13 on C12 axial; N17 on C16 equatorial; C3 on C4 equatorial; C6 on C5 axial; Cl13 on C12 axial; C14 on C12 equatorial	7.50

### C#C[C@@H]1[C@@H](NN)[C@@](F)(N(C)C)N[C@@]1(O[C@@H](F)c1nnn[nH]1)C(N)=O

conformer	shape	relative energy (kcal/mol)
1	C3-C4-N5-N6 -67°; C4-N5-N6-H29 -82°; C4-C7-N9-C10 -177°; N12-C13-O14-C15 34°; C13-O14-C15-F16 98°	0.00
2	C3-C4-N5-N6 53°; C4-N5-N6-H29 -102°; C4-C7-N9-C10 -54°; N12-C13-O14-C15 52°; C13-O14-C15-F16 97°; hydrogen bond N12-H···O24 2.16 Å	1.52
3	C3-C4-N5-N6 -157°; C4-N5-N6-H29 -81°; C4-C7-N9-C10 161°; N12-C13-O14-C15 57°; C13-O14-C15-F16 126°; hydrogen bond N12-H···O24 2.13 Å	2.51
4	C3-C4-N5-N6 -77°; C4-N5-N6-H29 -30°; C4-C7-N9-C10 -65°; N12-C13-O14-C15 74°; C13-O14-C15-F16 136°; hydrogen bond N12-H···N18 2.15 Å	5.29
5	C3-C4-N5-N6 -167°; C4-N5-N6-H29 159°; C4-C7-N9-C10 -66°; N12-C13-O14-C15 28°; C13-O14-C15-F16 72°; hydrogen bond N12-H···O24 2.12 Å	7.21

### C#C[C@@H]1[C@@H](NN)[C@@](F)(N(C)C)N[C@]1(O[C@@H](F)c1nnn[nH]1)C(N)=O

conformer	shape	relative energy (kcal/mol)
1	C3-C4-N5-N6 -46°; C4-N5-N6-H29 98°; C4-C7-N9-C10 -57°; N12-C13-O14-C15 -43°; C13-O14-C15-F16 103°; hydrogen bond N21-H···O24 1.99 Å	0.00
2	C3-C4-N5-N6 -46°; C4-N5-N6-H29 -145°; C4-C7-N9-C10 -55°; N12-C13-O14-C15 -65°; C13-O14-C15-F16 101°; hydrogen bond N21-H···O24 2.02 Å	0.86
3	C3-C4-N5-N6 41°; C4-N5-N6-H29 55°; C4-C7-N9-C10 -78°; N12-C13-O14-C15 -51°; C13-O14-C15-F16 101°; hydrogen bond N6-H···N9 2.26 Å; hydrogen bond N12-H···O24 2.18 Å; hydrogen bond N23-H···N18 2.21 Å	4.95
4	C3-C4-N5-N6 -56°; C4-N5-N6-H29 116°; C4-C7-N9-C10 -64°; N12-C13-O14-C15 -168°; C13-O14-C15-F16 94°; hydrogen bond N6-H···N18 2.23 Å	6.86
5	C3-C4-N5-N6 -165°; C4-N5-N6-H29 38°; C4-C7-N9-C10 -69°; N12-C13-O14-C15 -70°; C13-O14-C15-F16 -74°	10.85